# Reaction energies (computed, gas phase, 298.15 K, ±0.7 kcal/mol)

reaction	type	reaction enthalpy (kcal/mol)
CN(C)N1CCC(N)CC1 + ClCl → CN(C)N1CCC(N)(Cl)CC1 + Cl	chlorination of a saturated carbon	-33.8
CN(C)N1CCC(O)CC1 → CN(C)N1CCC(=O)CC1 + [H][H]	loss of hydrogen from the alcohol	15.0
CN(C)N1CCC(S(C)(=O)=O)CC1 + ClCl → CN(C)N1CCC(Cl)(S(C)(=O)=O)CC1 + Cl	chlorination of a saturated carbon	-28.7
CN(C)N1CCC(S)CC1 + ClCl → CN(CCl)N1CCC(S)CC1 + Cl	chlorination of a saturated carbon	-34.1
CN(C)N1CCC([N+](=O)[O-])CC1 + ClCl → CN(C)N1CCC([N+](=O)[O-])CC1Cl + Cl	chlorination of a saturated carbon	-35.1
CN(C)N1CCC(c2ccccc2)CC1 + ClCl → CN(C)N1CCC(c2ccccc2)C(Cl)C1 + Cl	chlorination of a saturated carbon	-31.6